## Calculated enthalpies of isomers (isolated molecules, 298.15 K)

### C8H13NO2 (±0.009 eV)

isomer	enthalpy above the lowest of these (eV)
C=CO[C@@H](/C=C/C)NC(C)=O	0.000
C=CO[C@@H](/C=C\C)NC(C)=O	0.034

### C7H13NO2 (±0.009 eV)

isomer	enthalpy above the lowest of these (eV)
CN(C)C/C=C\CC(=O)O	0.000
CN(C)C/C=C/CC(=O)O	0.107

### C10H12N2 (±0.02 eV)

isomer	enthalpy above the lowest of these (eV)
CC(C)c1c[nH]c2ncccc12	0.000
c1c2c(nc3c1CCN3)CCC2	0.079
N#CC[C@@H](N)Cc1ccccc1	0.399
N#CC[C@@H](CN)c1ccccc1	0.514
N#C[C@@H](N)CCc1ccccc1	0.518
CC(C)(C)c1ccc(C#N)nc1	0.539
CC(C)(C)c1cnccc1C#N	0.582
CN(C)c1ccc(CC#N)cc1	0.951
C=Cc1nccc(C2CCC2)n1	1.555
C#Cc1ccnc(C(C)(C)C)n1	1.919
NCC1=C[C@@H](c2ccncc2)C1	1.978
c1cc(C2CC2)nnc1C1CC1	2.877